# Vibrations (calculated, isolated molecules, harmonic)

## O=CC[C@H](C(=O)O)C(F)(F)F, C5H5F3O3

Frequencies (harmonic, cm-1): 44, 62, 79, 132, 157, 162, 230, 268, 344, 349, 458, 532, 546, 588, 632, 647, 713, 747, 768, 892, 929, 940, 1066, 1122, 1143, 1188, 1218, 1252, 1291, 1319, 1341, 1405, 1416, 1432, 1453, 1781, 1824, 2964, 3059, 3104, 3118, 3769
Zero-point energy: 66.4 kcal/mol
Entropy at 298.15 K (vibrations below 60 cm^-1 counted as 60): 430.4 J/(mol K)
Rotational constants (GHz): 1.529, 0.914, 0.730

## O=CC[C@H](C(=O)O)C1CCC1, C8H12O3

Frequencies (harmonic, cm-1): 44, 74, 76, 112, 126, 142, 175, 250, 278, 344, 388, 471, 575, 618, 628, 699, 742, 749, 788, 846, 879, 915, 923, 940, 968, 993, 1042, 1062, 1110, 1128, 1164, 1176, 1206, 1223, 1246, 1260, 1267, 1273, 1294, 1296, 1318, 1375, 1395, 1415, 1434, 1445, 1483, 1491, 1518, 1780, 1810, 2941, 3036, 3044, 3051, 3067, 3072, 3074, 3085, 3114, 3124, 3138, 3766
Zero-point energy: 120.8 kcal/mol
Entropy at 298.15 K (vibrations below 60 cm^-1 counted as 60): 441.7 J/(mol K)
Rotational constants (GHz): 1.702, 0.778, 0.618

## O=CC[C@H](C(=O)O)c1ccc(Cl)cc1, C10H9ClO3

Frequencies (harmonic, cm-1): 34, 48, 54, 80, 110, 145, 156, 192, 228, 282, 342, 355, 401, 415, 473, 528, 577, 618, 638, 649, 711, 728, 752, 768, 840, 846, 886, 906, 930, 968, 987, 1036, 1058, 1109, 1121, 1126, 1171, 1200, 1210, 1246, 1260, 1315, 1315, 1340, 1384, 1413, 1425, 1440, 1447, 1531, 1622, 1646, 1779, 1810, 2946, 3044, 3086, 3102, 3182, 3183, 3213, 3214, 3768
Zero-point energy: 107.8 kcal/mol
Entropy at 298.15 K (vibrations below 60 cm^-1 counted as 60): 484.3 J/(mol K)
Rotational constants (GHz): 1.533, 0.275, 0.267